Computed enthalpies of isomers (gas phase, 298.15 K, ±0.2 kcal/mol)

C7H10F2O2S

isomer: relative enthalpy (kcal/mol)
C=C(CO/C=C/[S@@](C)=O)C(F)F: 0.0
C=C(CO/C=C\[S@@](C)=O)C(F)F: 2.4

C11H11ClO3

CO[C@@H](O)/C=C/C(=O)c1ccc(Cl)cc1: 0.0
CO[C@@H](O)/C=C\C(=O)c1ccc(Cl)cc1: 0.4

C11H18N4O2S2

CCO[C@@](C/C=N/O)(c1nnns1)[C@@H]1CCCCS1: 0.0
CCO[C@@](C/C=N\O)(c1nnns1)[C@@H]1CCCCS1: 0.3
CCO[C@@](C/C=N\O)(c1nnns1)[C@H]1CCCCS1: 0.4